Computed conformers (gas phase, atoms numbered as in the SMILES, hydrogens last, ±0.4 kJ/mol)

CC(=O)O[C@@H]1CC[C@@H]1CCl:

{"conformer": "1", "shape": "C1-C2-O4-C5 179°; C2-O4-C5-C6 179°; C7-C8-C9-Cl10 72°", "relative_energy_kj_per_mol": 0.0}
{"conformer": "2", "shape": "C1-C2-O4-C5 179°; C2-O4-C5-C6 -76°; C7-C8-C9-Cl10 73°", "relative_energy_kj_per_mol": 1.7}
{"conformer": "3", "shape": "C1-C2-O4-C5 180°; C2-O4-C5-C6 177°; C7-C8-C9-Cl10 -44°", "relative_energy_kj_per_mol": 3.6}
{"conformer": "4", "shape": "C1-C2-O4-C5 -178°; C2-O4-C5-C6 -82°; C7-C8-C9-Cl10 -175°", "relative_energy_kj_per_mol": 3.9}

CC(=O)O[C@@H]1CC[C@H]1CCl:

{"conformer": "1", "shape": "C1-C2-O4-C5 180°; C2-O4-C5-C6 -178°; C7-C8-C9-Cl10 -65°", "relative_energy_kj_per_mol": 0.0}
{"conformer": "2", "shape": "C1-C2-O4-C5 -179°; C2-O4-C5-C6 -76°; C7-C8-C9-Cl10 53°", "relative_energy_kj_per_mol": 3.9}
{"conformer": "3", "shape": "C1-C2-O4-C5 179°; C2-O4-C5-C6 -76°; C7-C8-C9-Cl10 -68°", "relative_energy_kj_per_mol": 4.2}
{"conformer": "4", "shape": "C1-C2-O4-C5 -175°; C2-O4-C5-C6 -139°; C7-C8-C9-Cl10 175°", "relative_energy_kj_per_mol": 7.0}

CC(=O)O/C=C\[C@@H](C=O)C1CC1:

{"conformer": "1", "shape": "C1-C2-O4-C5 179°; C2-O4-C5-C6 176°; C5-C6-C7-C8 145°; C6-C7-C8-O9 5°; C6-C7-C10-C11 155°", "relative_energy_kj_per_mol": 0.0}
{"conformer": "2", "shape": "C1-C2-O4-C5 180°; C2-O4-C5-C6 176°; C5-C6-C7-C8 109°; C6-C7-C8-O9 116°; C6-C7-C10-C11 81°", "relative_energy_kj_per_mol": 1.0}
{"conformer": "3", "shape": "C1-C2-O4-C5 179°; C2-O4-C5-C6 180°; C5-C6-C7-C8 147°; C6-C7-C8-O9 4°; C6-C7-C10-C11 -36°", "relative_energy_kj_per_mol": 1.7}
{"conformer": "4", "shape": "C1-C2-O4-C5 180°; C2-O4-C5-C6 174°; C5-C6-C7-C8 -42°; C6-C7-C8-O9 136°; C6-C7-C10-C11 79°", "relative_energy_kj_per_mol": 3.6}
{"conformer": "5", "shape": "C1-C2-O4-C5 -179°; C2-O4-C5-C6 172°; C5-C6-C7-C8 -27°; C6-C7-C8-O9 -89°; C6-C7-C10-C11 -45°", "relative_energy_kj_per_mol": 8.7}

CSc1c(OCOC(F)(F)F)c(CN)cc2nncnc12:

{"conformer": "1", "shape": "C1-S2-C3-C4 -124°; C3-C4-O5-C6 72°; C4-O5-C6-O7 70°; O5-C6-O7-C8 -124°; C6-O7-C8-F9 58°", "relative_energy_kj_per_mol": 0.0}
{"conformer": "2", "shape": "C1-S2-C3-C4 124°; C3-C4-O5-C6 -72°; C4-O5-C6-O7 -71°; O5-C6-O7-C8 124°; C6-O7-C8-F9 63°", "relative_energy_kj_per_mol": 1.6}
{"conformer": "3", "shape": "C1-S2-C3-C4 122°; C3-C4-O5-C6 -70°; C4-O5-C6-O7 -80°; O5-C6-O7-C8 116°; C6-O7-C8-F9 61°", "relative_energy_kj_per_mol": 1.8}
{"conformer": "4", "shape": "C1-S2-C3-C4 -120°; C3-C4-O5-C6 -65°; C4-O5-C6-O7 -96°; O5-C6-O7-C8 104°; C6-O7-C8-F9 -176°", "relative_energy_kj_per_mol": 3.4}
{"conformer": "5", "shape": "C1-S2-C3-C4 124°; C3-C4-O5-C6 -70°; C4-O5-C6-O7 -73°; O5-C6-O7-C8 121°; C6-O7-C8-F9 -57°", "relative_energy_kj_per_mol": 4.6}

C1C[C@@H]2CCOC[C@@]23CNC[C@@H]3C1:

{"conformer": "1", "shape": "C4 on C3 equatorial; C7 on C8 axial; C9 on C8 equatorial; C11 on C12 equatorial; C2 on C3 axial; C9 on C8 axial; C12 on C8 equatorial", "relative_energy_kj_per_mol": 0.0}
{"conformer": "2", "shape": "differs in other angles", "relative_energy_kj_per_mol": 21.4}
{"conformer": "3", "shape": "differs in other angles", "relative_energy_kj_per_mol": 29.3}

C1C[C@@H]2CCOC[C@]23CNC[C@H]3C1:

{"conformer": "1", "shape": "differs in other angles", "relative_energy_kj_per_mol": 0.0}
{"conformer": "2", "shape": "differs in other angles", "relative_energy_kj_per_mol": 12.5}